Distorted molecules: computed positions (bohr), relaxed positions (bohr), forces (hartree/bohr, ±0.00018) and work on the way back, half of force times distance (hartree); atoms in the order of the SMILES, hydrogens last

CC(=O)NCN(C)/C=C\S

Positions:
C1 -1.042 5.538 1.832
C2 0.509 3.162 2.110
O3 2.719 3.219 2.758
N4 -0.728 0.967 1.600
C5 0.492 -1.468 1.801
N6 1.579 -2.418 -0.508
C7 3.960 -1.251 -1.244
C8 -0.044 -3.162 -2.304
C9 -2.445 -3.591 -2.689
S10 -4.837 -3.141 -0.406
H11 -2.970 5.175 1.221
H12 -0.112 6.769 0.475
H13 -1.070 6.510 3.643
H14 -2.539 0.994 1.020
H15 -0.881 -2.827 2.497
H16 2.010 -1.270 3.171
H17 3.712 0.687 -1.916
H18 5.217 -1.203 0.377
H19 4.827 -2.372 -2.735
H20 1.156 -3.708 -4.131
H21 -3.078 -4.432 -4.435
H22 -6.541 -2.131 -1.978

Relaxed positions:
C1 -1.042 5.538 1.832
C2 0.509 3.162 2.110
O3 2.719 3.219 2.758
N4 -0.728 0.967 1.600
C5 0.492 -1.468 1.801
N6 1.579 -2.418 -0.508
C7 3.960 -1.251 -1.244
C8 0.065 -3.211 -2.470
C9 -2.445 -3.591 -2.689
S10 -4.837 -3.141 -0.406
H11 -2.970 5.175 1.221
H12 -0.112 6.769 0.475
H13 -1.070 6.510 3.643
H14 -2.539 0.994 1.020
H15 -0.881 -2.827 2.497
H16 2.010 -1.270 3.171
H17 3.712 0.687 -1.916
H18 5.217 -1.203 0.377
H19 4.827 -2.372 -2.735
H20 1.156 -3.708 -4.131
H21 -3.078 -4.432 -4.435
H22 -6.541 -2.131 -1.978

Forces:
C1 0.0001 -0.0002 0.0000
C2 -0.0005 0.0002 0.0000
O3 0.0004 -0.0001 0.0000
N4 0.0010 -0.0003 -0.0004
C5 0.0050 0.0033 0.0087
N6 -0.0018 0.0111 0.0322
C7 -0.0017 -0.0005 -0.0046
C8 0.0755 -0.0220 -0.0879
C9 -0.0445 -0.0013 0.0110
S10 -0.0074 -0.0007 0.0011
H11 0.0001 0.0001 0.0000
H12 0.0000 0.0000 0.0000
H13 -0.0001 -0.0001 0.0000
H14 -0.0004 -0.0002 0.0000
H15 0.0000 -0.0002 -0.0002
H16 -0.0008 0.0002 0.0010
H17 -0.0003 -0.0006 0.0002
H18 -0.0008 -0.0005 0.0008
H19 -0.0007 -0.0002 -0.0001
H20 -0.0262 0.0111 0.0373
H21 0.0039 0.0005 0.0003
H22 -0.0007 0.0004 0.0006

Work:
C1 0.0000
C2 0.0000
O3 0.0000
N4 0.0000
C5 0.0000
N6 0.0000
C7 0.0000
C8 0.0119
C9 0.0000
S10 0.0000
H11 0.0000
H12 0.0000
H13 0.0000
H14 0.0000
H15 0.0000
H16 0.0000
H17 0.0000
H18 0.0000
H19 0.0000
H20 0.0000
H21 0.0000
H22 0.0000

Sum of the work: 0.0119 hartree. Energy above the relaxed shape: 0.0127 hartree

O=C(CB(O)O)[N+](=O)[O-]

Positions:
O1 3.684 0.376 2.437
C2 1.744 0.925 1.639
C3 0.941 1.027 -1.061
B4 -0.451 -1.388 -1.982
O5 0.617 -2.622 -4.091
O6 -2.634 -2.287 -1.024
N7 -0.428 1.663 3.559
O8 0.241 2.303 5.650
O9 -2.619 1.474 2.717
H10 2.678 1.348 -2.160
H11 -0.318 2.629 -1.319
H12 -0.335 -4.031 -4.590
H13 -3.251 -1.209 0.306

Relaxed positions:
O1 3.729 0.380 2.499
C2 1.769 0.930 1.589
C3 0.965 1.065 -1.088
B4 -0.460 -1.426 -2.062
O5 0.626 -2.655 -4.026
O6 -2.644 -2.275 -1.047
N7 -0.400 1.616 3.525
O8 0.245 2.237 5.619
O9 -2.592 1.451 2.761
H10 2.668 1.336 -2.203
H11 -0.311 2.662 -1.332
H12 -0.340 -4.104 -4.535
H13 -3.228 -1.205 0.308

Forces:
O1 0.0517 -0.0141 0.0318
C2 -0.0485 0.0144 -0.0341
C3 0.0140 0.0172 0.0052
B4 0.0032 -0.0332 -0.0423
O5 0.0026 0.0357 0.0355
O6 0.0016 0.0015 0.0014
N7 -0.0036 -0.0045 -0.0066
O8 -0.0104 -0.0012 -0.0062
O9 0.0150 0.0051 0.0156
H10 -0.0078 -0.0036 0.0042
H11 -0.0023 0.0017 -0.0007
H12 -0.0142 -0.0186 -0.0058
H13 -0.0014 -0.0005 0.0020

Work:
O1 0.0021
C2 0.0003
C3 0.0004
B4 0.0023
O5 0.0006
O6 0.0000
N7 0.0002
O8 0.0001
O9 0.0005
H10 0.0000
H11 0.0000
H12 0.0006
H13 0.0000

Sum of the work: 0.0070 hartree. Energy above the relaxed shape: 0.0070 hartree

CP(C)CC(=O)SCCF

Positions:
C1 2.747 -3.088 0.581
P2 1.498 -3.997 -2.472
C3 3.249 -0.578 -4.055
C4 -1.595 -2.444 -2.612
C5 -2.097 -0.072 -1.151
O6 -1.647 2.032 -1.927
S7 -3.352 -0.638 1.912
C8 -3.451 2.572 3.040
C9 -0.900 3.567 3.834
F10 0.010 2.186 5.866
H11 4.751 -3.552 0.697
H12 2.459 -1.193 1.333
H13 1.717 -4.428 1.755
H14 5.292 -0.836 -4.007
H15 2.680 -0.355 -6.020
H16 2.748 1.128 -3.019
H17 -2.180 -2.142 -4.564
H18 -2.666 -4.025 -1.836
H19 -4.750 2.579 4.635
H20 -4.211 3.750 1.535
H21 -1.063 5.531 4.437
H22 0.462 3.430 2.301

Relaxed positions:
C1 2.747 -3.088 0.581
P2 1.789 -3.427 -2.735
C3 3.249 -0.578 -4.055
C4 -1.595 -2.444 -2.612
C5 -2.097 -0.072 -1.151
O6 -1.647 2.032 -1.927
S7 -3.352 -0.638 1.912
C8 -3.451 2.572 3.040
C9 -0.900 3.567 3.834
F10 0.010 2.186 5.866
H11 4.751 -3.552 0.697
H12 2.459 -1.193 1.333
H13 1.717 -4.428 1.755
H14 5.292 -0.836 -4.007
H15 2.680 -0.355 -6.020
H16 2.748 1.128 -3.019
H17 -2.180 -2.142 -4.564
H18 -2.666 -4.025 -1.836
H19 -4.750 2.579 4.635
H20 -4.211 3.750 1.535
H21 -1.063 5.531 4.437
H22 0.462 3.430 2.301

Forces:
C1 -0.0092 -0.0165 0.0181
P2 0.0486 0.0826 -0.0427
C3 -0.0052 -0.0395 -0.0005
C4 -0.0175 -0.0145 0.0101
C5 0.0060 0.0013 0.0020
O6 -0.0020 -0.0020 0.0000
S7 -0.0004 -0.0006 -0.0009
C8 0.0001 0.0003 0.0004
C9 0.0001 0.0002 0.0001
F10 -0.0002 0.0000 -0.0002
H11 -0.0016 -0.0017 -0.0032
H12 -0.0030 -0.0003 -0.0074
H13 0.0052 0.0017 0.0166
H14 -0.0010 -0.0031 0.0017
H15 -0.0021 -0.0024 0.0005
H16 -0.0058 -0.0079 0.0054
H17 0.0048 -0.0026 -0.0001
H18 -0.0170 0.0053 0.0004
H19 0.0000 0.0000 -0.0001
H20 0.0000 0.0000 -0.0001
H21 0.0000 -0.0002 0.0000
H22 0.0002 -0.0001 -0.0001

Work:
C1 0.0000
P2 0.0362
C3 0.0000
C4 0.0000
C5 0.0000
O6 0.0000
S7 0.0000
C8 0.0000
C9 0.0000
F10 0.0000
H11 0.0000
H12 0.0000
H13 0.0000
H14 0.0000
H15 0.0000
H16 0.0000
H17 0.0000
H18 0.0000
H19 0.0000
H20 0.0000
H21 0.0000
H22 0.0000

Sum of the work: 0.0362 hartree. Energy above the relaxed shape: 0.0443 hartree

CC(=O)[C@H]1C=C[C@@H](C(C)C)C=C1

Positions:
C1 2.403 1.250 4.731
C2 2.941 3.632 3.273
O3 3.940 5.449 4.236
C4 2.227 3.910 0.404
C5 3.108 1.476 -0.962
C6 1.648 -0.111 -2.269
C7 -1.172 0.105 -2.459
C8 -2.562 -2.361 -1.728
C9 -2.067 -3.121 1.002
C10 -1.917 -4.518 -3.523
C11 -2.147 2.307 -0.969
C12 -0.703 3.903 0.340
H13 0.404 0.773 4.585
H14 3.451 -0.324 3.915
H15 2.935 1.510 6.694
H16 2.970 5.440 -0.239
H17 5.139 1.199 -0.955
H18 2.538 -1.637 -3.302
H19 -1.644 0.436 -4.453
H20 -4.581 -1.955 -1.929
H21 -0.062 -3.508 1.297
H22 -3.120 -4.823 1.480
H23 -2.626 -1.632 2.310
H24 0.047 -5.105 -3.315
H25 -3.093 -6.160 -3.124
H26 -2.220 -3.979 -5.489
H27 -4.177 2.597 -0.996
H28 -1.563 5.464 1.350

Relaxed positions:
C1 2.403 1.250 4.731
C2 2.941 3.632 3.273
O3 3.940 5.449 4.236
C4 2.126 3.701 0.493
C5 3.108 1.476 -0.962
C6 1.648 -0.111 -2.269
C7 -1.172 0.105 -2.459
C8 -2.562 -2.361 -1.728
C9 -2.067 -3.121 1.002
C10 -1.917 -4.518 -3.523
C11 -2.147 2.307 -0.969
C12 -0.703 3.903 0.340
H13 0.404 0.773 4.585
H14 3.451 -0.324 3.915
H15 2.935 1.510 6.694
H16 2.970 5.440 -0.239
H17 5.139 1.199 -0.955
H18 2.538 -1.637 -3.302
H19 -1.644 0.436 -4.453
H20 -4.581 -1.955 -1.929
H21 -0.062 -3.508 1.297
H22 -3.120 -4.823 1.480
H23 -2.626 -1.632 2.310
H24 0.047 -5.105 -3.315
H25 -3.093 -6.160 -3.124
H26 -2.220 -3.979 -5.489
H27 -4.177 2.597 -0.996
H28 -1.563 5.464 1.350

Forces:
C1 -0.0029 -0.0008 -0.0057
C2 0.0053 0.0186 -0.0193
O3 0.0024 0.0011 0.0097
C4 -0.0777 -0.1577 0.0578
C5 0.0061 0.0244 -0.0020
C6 -0.0021 0.0036 0.0032
C7 0.0005 0.0012 -0.0024
C8 0.0000 0.0000 -0.0001
C9 0.0004 0.0003 0.0001
C10 -0.0002 0.0003 -0.0002
C11 0.0039 -0.0012 0.0004
C12 0.0181 0.0174 -0.0046
H13 0.0003 -0.0002 0.0001
H14 0.0000 0.0000 0.0000
H15 0.0002 0.0013 -0.0008
H16 0.0477 0.0978 -0.0403
H17 0.0003 -0.0023 -0.0010
H18 0.0002 -0.0014 0.0022
H19 -0.0001 -0.0001 -0.0001
H20 0.0001 0.0000 0.0000
H21 -0.0003 0.0001 0.0000
H22 -0.0002 -0.0002 0.0001
H23 0.0000 -0.0001 -0.0001
H24 0.0002 0.0000 0.0001
H25 -0.0001 -0.0001 0.0000
H26 0.0001 0.0000 0.0001
H27 0.0001 -0.0011 0.0023
H28 -0.0026 -0.0005 0.0001

Work:
C1 0.0000
C2 0.0000
O3 0.0000
C4 0.0230
C5 0.0000
C6 0.0000
C7 0.0000
C8 0.0000
C9 0.0000
C10 0.0000
C11 0.0000
C12 0.0000
H13 0.0000
H14 0.0000
H15 0.0000
H16 0.0000
H17 0.0000
H18 0.0000
H19 0.0000
H20 0.0000
H21 0.0000
H22 0.0000
H23 0.0000
H24 0.0000
H25 0.0000
H26 0.0000
H27 0.0000
H28 0.0000

Sum of the work: 0.0230 hartree. Energy above the relaxed shape: 0.0209 hartree

O=[N+]([O-])c1ccc([C@@H]2CC[C@@H](S)C2)cc1

Positions:
O1 4.553 -3.773 -8.742
N2 2.556 -3.606 -7.944
O3 0.613 -4.286 -9.260
C4 1.809 -2.569 -5.474
C5 3.873 -1.746 -3.972
C6 3.222 -0.714 -1.679
C7 0.796 -0.517 -0.776
C8 0.051 0.546 1.719
C9 -1.239 -1.244 3.485
C10 -2.031 0.519 5.643
C11 -2.138 3.269 4.531
S12 -0.017 5.143 6.237
C13 -1.567 2.849 1.837
C14 -1.049 -1.345 -2.427
C15 -0.661 -2.457 -4.699
H16 5.758 -1.868 -4.790
H17 4.888 0.130 -0.339
H18 1.912 1.019 2.637
H19 -0.018 -2.736 4.231
H20 -2.747 -1.825 2.581
H21 -4.102 -0.096 6.275
H22 -0.873 0.518 7.233
H23 -4.165 4.100 4.630
H24 -0.423 7.259 5.128
H25 -0.727 4.553 0.998
H26 -3.177 2.604 0.720
H27 -3.193 -1.112 -1.813
H28 -1.940 -2.848 -6.001

Relaxed positions:
O1 4.663 -3.669 -8.647
N2 2.442 -3.530 -8.025
O3 0.663 -4.203 -9.336
C4 1.869 -2.479 -5.524
C5 3.841 -1.673 -4.005
C6 3.273 -0.680 -1.643
C7 0.782 -0.495 -0.799
C8 0.210 0.580 1.765
C9 -1.222 -1.200 3.547
C10 -2.179 0.529 5.674
C11 -2.256 3.230 4.537
S12 -0.015 5.156 6.294
C13 -1.508 2.905 1.758
C14 -1.155 -1.330 -2.392
C15 -0.632 -2.325 -4.758
H16 5.760 -1.825 -4.676
H17 4.790 -0.039 -0.435
H18 1.993 1.109 2.664
H19 -0.050 -2.744 4.235
H20 -2.814 -2.033 2.533
H21 -4.031 -0.039 6.359
H22 -0.899 0.467 7.288
H23 -4.114 4.083 4.734
H24 -0.388 7.314 5.029
H25 -0.613 4.578 0.964
H26 -3.201 2.496 0.646
H27 -3.101 -1.207 -1.783
H28 -2.110 -2.973 -6.002

Forces:
O1 0.1167 0.0004 -0.0177
N2 -0.1704 -0.0125 -0.0114
O3 0.0281 0.0105 0.0251
C4 0.0641 -0.0010 0.0094
C5 -0.0277 -0.0080 -0.0250
C6 0.0760 0.0323 0.0551
C7 -0.0185 -0.0019 -0.0157
C8 0.0668 0.0029 0.0089
C9 0.0716 0.0343 0.0576
C10 -0.0815 -0.0039 -0.0088
C11 -0.0653 -0.0123 0.0104
S12 0.0228 -0.0148 0.0274
C13 0.0318 0.0321 -0.0299
C14 -0.0860 0.0069 0.0360
C15 0.0659 0.0209 0.0192
H16 -0.0045 0.0015 0.0090
H17 -0.0417 -0.0235 -0.0349
H18 -0.0143 0.0014 -0.0050
H19 -0.0055 -0.0019 -0.0091
H20 -0.0786 -0.0437 -0.0397
H21 0.0452 0.0151 -0.0066
H22 0.0216 -0.0072 0.0270
H23 0.0342 -0.0132 0.0062
H24 -0.0061 0.0285 -0.0159
H25 0.0061 -0.0057 0.0005
H26 -0.0342 -0.0096 -0.0125
H27 0.0476 -0.0049 -0.0120
H28 -0.0642 -0.0227 -0.0475

Work:
O1 0.0056
N2 0.0097
O3 0.0002
C4 0.0016
C5 0.0006
C6 0.0035
C7 0.0003
C8 0.0056
C9 0.0031
C10 0.0059
C11 0.0041
S12 0.0007
C13 0.0030
C14 0.0052
C15 0.0018
H16 0.0005
H17 0.0057
H18 -0.0006
H19 0.0001
H20 0.0081
H21 0.0018
H22 0.0006
H23 0.0013
H24 0.0015
H25 0.0003
H26 0.0014
H27 0.0022
H28 0.0069

Sum of the work: 0.0807 hartree. Energy above the relaxed shape: 0.0820 hartree